Distorted molecules: calculated positions (Å), displacements from the relaxed shape (Å), forces (kJ/mol/Å, ±0.9) and work on the way back, half of force times distance (kJ/mol); atoms in the order of the SMILES, hydrogens last

Br[C@@H]1C[C@H]1/C=C\c1ccccc1

Positions:
Br1 3.000 1.363 -2.063
C2 2.233 1.983 -0.400
C3 2.860 1.644 0.836
C4 1.547 1.015 0.482
C5 0.297 1.427 1.171
C6 -0.866 0.828 1.104
C7 -1.188 -0.359 0.279
C8 -2.131 -1.300 0.749
C9 -2.501 -2.402 0.011
C10 -1.947 -2.589 -1.226
C11 -1.043 -1.666 -1.714
C12 -0.659 -0.538 -1.012
H13 1.832 3.004 -0.541
H14 3.765 0.995 0.826
H15 2.878 2.382 1.673
H16 1.606 -0.022 0.162
H17 0.399 2.310 1.830
H18 -1.690 1.186 1.758
H19 -2.569 -1.125 1.771
H20 -3.205 -3.129 0.433
H21 -2.159 -3.458 -1.838
H22 -0.595 -1.796 -2.755
H23 -0.012 0.218 -1.426

Displacements:
Br1 0.008 -0.009 0.001
C2 -0.012 -0.023 0.025
C3 -0.025 0.000 -0.033
C4 -0.011 -0.011 -0.003
C5 -0.026 -0.009 -0.006
C6 0.000 0.011 0.003
C7 0.016 -0.010 0.006
C8 -0.009 -0.014 -0.014
C9 -0.032 0.002 -0.006
C10 -0.032 0.010 0.017
C11 -0.020 -0.002 0.040
C12 0.013 0.008 -0.006
H13 0.018 0.017 0.008
H14 0.013 -0.008 -0.009
H15 -0.011 -0.016 0.030
H16 0.000 -0.018 0.002
H17 -0.004 0.009 0.004
H18 -0.025 -0.006 0.028
H19 -0.012 0.009 0.028
H20 -0.031 -0.009 0.016
H21 0.028 0.010 -0.011
H22 0.009 0.001 -0.014
H23 -0.008 0.028 0.005

Forces:
Br1 -11.7 6.4 23.2
C2 -53.0 167.4 -219.3
C3 201.3 -38.1 265.0
C4 -72.6 -67.0 15.0
C5 187.2 135.8 53.3
C6 -213.4 -99.6 30.8
C7 -41.7 2.0 -3.3
C8 0.1 109.0 151.9
C9 -66.7 -53.9 86.4
C10 43.9 -49.4 -92.5
C11 118.2 17.2 -235.4
C12 -50.0 -4.3 92.3
H13 14.2 -85.0 9.8
H14 -90.4 53.2 -5.5
H15 -7.2 -52.5 -88.7
H16 -6.2 22.8 5.8
H17 -8.1 -51.2 -40.3
H18 64.3 -21.2 -54.3
H19 45.1 -25.3 -115.2
H20 26.9 35.4 -23.7
H21 -18.0 5.8 15.7
H22 -72.8 2.6 147.1
H23 10.6 -10.0 -18.2

Work:
Br1 0.1
C2 4.3
C3 6.9
C4 -0.7
C5 3.2
C6 0.5
C7 0.4
C8 1.8
C9 -0.8
C10 1.7
C11 5.9
C12 0.6
H13 0.6
H14 0.8
H15 0.9
H16 0.2
H17 0.3
H18 1.5
H19 2.0
H20 0.8
H21 0.3
H22 1.4
H23 0.2

Sum of the work: 32.8 kJ/mol. Energy above the relaxed shape: 33.1 kJ/mol

N[C@@H](S)C[C@@H]1CO1

Positions:
N1 -0.544 0.160 -1.995
C2 0.512 -0.513 -1.146
S3 2.077 -0.741 -1.729
C4 0.479 0.254 0.137
C5 -0.835 0.145 0.858
C6 -0.947 -0.053 2.351
O7 -1.100 -1.060 1.412
H8 -0.185 1.218 -2.104
H9 -0.479 -0.343 -2.684
H10 0.114 -1.490 -0.994
H11 2.532 0.472 -1.696
H12 1.243 -0.157 0.888
H13 0.864 1.182 0.124
H14 -1.773 0.699 0.425
H15 -0.074 -0.035 2.889
H16 -1.916 0.359 2.933

Displacements:
N1 -0.086 -0.046 -0.019
C2 0.066 -0.028 -0.059
S3 -0.071 0.012 0.006
C4 0.000 0.039 -0.128
C5 0.024 -0.018 -0.085
C6 0.013 -0.044 -0.039
O7 0.096 0.050 -0.096
H8 -0.082 0.087 0.083
H9 0.056 -0.057 0.172
H10 0.038 0.011 -0.048
H11 0.005 -0.057 -0.046
H12 0.019 0.102 -0.013
H13 0.086 -0.077 0.005
H14 -0.092 0.065 0.006
H15 -0.022 0.047 -0.086
H16 -0.080 0.008 0.019

Forces:
N1 164.0 797.3 942.3
C2 -331.3 222.0 106.9
S3 238.5 -177.0 -156.9
C4 26.4 -377.7 330.5
C5 -186.6 326.1 -31.5
C6 -314.8 233.4 -41.6
O7 -82.8 -290.3 30.2
H8 -112.2 -324.3 -43.6
H9 27.4 -531.8 -1004.5
H10 -13.6 -85.5 33.4
H11 24.1 121.9 10.6
H12 -90.7 -20.0 -96.4
H13 69.7 363.2 -98.3
H14 184.8 -115.4 41.3
H15 183.1 -27.5 127.2
H16 214.0 -114.4 -149.5

Work:
N1 34.3
C2 17.2
S3 10.0
C4 28.5
C5 3.8
C6 6.4
O7 12.7
H8 11.3
H9 70.5
H10 1.5
H11 3.7
H12 1.3
H13 11.2
H14 12.1
H15 8.1
H16 10.4

Sum of the work: 243.1 kJ/mol. Energy above the relaxed shape: 239.0 kJ/mol

CC(C)(C)/C=C/C=C=O

Positions:
C1 1.057 1.855 -0.624
C2 0.051 0.666 -0.704
C3 0.226 0.051 -2.033
C4 -1.393 1.143 -0.386
C5 0.425 -0.508 0.169
C6 -0.161 -1.065 1.155
C7 0.205 -2.000 1.932
C8 -0.402 -2.549 2.983
O9 -1.176 -3.050 3.923
H10 1.050 2.115 0.418
H11 2.001 1.503 -0.631
H12 0.817 2.480 -1.410
H13 -0.065 0.870 -2.887
H14 -0.364 -0.679 -2.254
H15 1.221 -0.288 -2.415
H16 -1.646 1.833 -1.199
H17 -2.034 0.259 -0.594
H18 -1.582 1.520 0.639
H19 1.483 -0.888 0.136
H20 -1.240 -0.646 1.488
H21 1.107 -2.421 2.118

Displacements:
C1 0.010 0.059 -0.082
C2 -0.042 0.058 0.001
C3 0.010 -0.015 0.099
C4 -0.055 0.068 0.077
C5 -0.089 -0.032 -0.082
C6 0.068 -0.049 -0.070
C7 -0.053 0.074 -0.172
C8 0.077 0.051 -0.080
O9 -0.049 0.013 0.014
H10 0.073 -0.099 -0.044
H11 -0.079 0.012 0.082
H12 0.014 -0.101 -0.149
H13 -0.035 0.027 -0.029
H14 0.095 0.098 0.031
H15 -0.012 -0.016 -0.085
H16 -0.048 -0.019 -0.018
H17 0.013 0.004 -0.010
H18 -0.127 0.030 0.101
H19 -0.045 -0.044 0.024
H20 0.001 0.026 0.097
H21 -0.148 0.055 0.119

Forces:
C1 -262.5 -230.2 246.0
C2 73.9 -34.0 146.1
C3 227.0 563.4 -396.4
C4 21.6 -116.9 -139.9
C5 410.6 168.1 -140.6
C6 -832.4 637.9 -146.6
C7 72.2 -690.6 713.5
C8 -657.1 -215.6 515.3
O9 533.0 293.3 -580.3
H10 -69.8 157.2 31.2
H11 321.7 -131.2 -110.0
H12 -24.1 186.9 -91.5
H13 56.5 -149.6 167.9
H14 -376.3 -443.8 -82.7
H15 -30.7 51.1 116.0
H16 -14.3 35.6 57.9
H17 4.4 48.1 45.3
H18 35.9 -7.4 -76.3
H19 -68.2 50.2 -88.7
H20 208.5 -80.4 -106.6
H21 370.1 -91.9 -79.8

Work:
C1 18.2
C2 2.5
C3 22.7
C4 10.0
C5 15.2
C6 38.8
C7 88.8
C8 51.4
O9 15.2
H10 11.0
H11 18.0
H12 2.8
H13 5.4
H14 40.9
H15 5.2
H16 0.5
H17 0.1
H18 6.2
H19 0.6
H20 6.1
H21 34.7

Sum of the work: 394.3 kJ/mol. Energy above the relaxed shape: 397.7 kJ/mol

C=C[C@@H](CC)O/C=C\C#CC

Positions:
C1 0.426 -2.433 2.797
C2 0.691 -1.839 1.687
C3 0.625 -0.425 1.379
C4 2.003 0.160 1.094
C5 1.965 1.737 0.887
O6 -0.147 -0.111 0.180
C7 -1.471 -0.366 0.344
C8 -2.383 -0.232 -0.558
C9 -2.050 0.293 -1.880
C10 -1.752 0.711 -2.990
C11 -1.414 1.214 -4.361
H12 0.500 -3.547 2.930
H13 0.092 -1.797 3.580
H14 1.173 -2.524 0.852
H15 0.184 0.143 2.212
H16 2.371 -0.250 0.152
H17 2.671 -0.079 1.945
H18 1.604 2.238 1.805
H19 1.302 1.944 0.045
H20 2.924 2.106 0.574
H21 -1.751 -0.742 1.362
H22 -3.450 -0.389 -0.403
H23 -0.255 1.457 -4.304
H24 -1.719 0.508 -5.035
H25 -1.967 2.166 -4.456

Displacements:
C1 0.034 0.006 -0.014
C2 -0.040 0.037 0.034
C3 -0.022 -0.018 -0.008
C4 -0.001 -0.042 0.009
C5 0.030 0.032 0.026
O6 0.020 0.045 -0.051
C7 0.015 0.027 -0.051
C8 -0.009 -0.062 0.026
C9 -0.022 -0.031 -0.009
C10 -0.001 -0.035 -0.021
C11 -0.013 -0.040 -0.069
H12 0.013 -0.045 -0.042
H13 0.076 0.045 -0.053
H14 0.074 -0.043 0.020
H15 -0.014 0.043 -0.038
H16 -0.037 0.047 -0.050
H17 0.004 -0.046 0.026
H18 0.046 0.025 0.056
H19 0.028 0.003 0.015
H20 0.001 -0.002 -0.067
H21 0.043 0.036 0.003
H22 -0.038 -0.006 -0.033
H23 0.083 -0.024 0.042
H24 -0.088 -0.013 0.028
H25 -0.013 0.001 0.059

Forces:
C1 -61.6 -197.3 192.0
C2 202.8 -217.5 -434.5
C3 24.0 205.4 -43.3
C4 26.3 157.8 12.2
C5 -79.4 -140.4 27.3
O6 -26.6 -53.0 48.5
C7 143.2 -107.0 361.8
C8 -178.4 130.0 -368.9
C9 19.1 1.5 -50.4
C10 -25.8 -33.8 53.2
C11 208.6 234.6 375.8
H12 5.1 145.4 0.4
H13 -45.2 -2.8 97.5
H14 -114.9 152.9 128.8
H15 -4.9 -17.6 -4.1
H16 14.3 -32.4 25.3
H17 -22.8 -4.2 -59.0
H18 25.6 -12.2 -55.2
H19 -20.1 6.8 28.1
H20 54.2 11.7 26.6
H21 26.7 36.0 -96.0
H22 50.7 -17.6 41.1
H23 -231.3 -61.1 -71.9
H24 -27.4 -142.5 -194.4
H25 37.6 -42.4 -40.7

Work:
C1 3.0
C2 15.5
C3 1.9
C4 3.3
C5 3.1
O6 2.7
C7 9.6
C8 8.0
C9 0.0
C10 0.0
C11 19.0
H12 3.2
H13 4.4
H14 6.3
H15 0.3
H16 1.7
H17 0.7
H18 1.1
H19 0.1
H20 0.9
H21 -1.1
H22 1.6
H23 10.4
H24 0.6
H25 1.5

Sum of the work: 97.5 kJ/mol. Energy above the relaxed shape: 99.5 kJ/mol

N#CCC(=O)CO[N+](=O)[O-]

Positions:
N1 -3.316 0.085 -0.416
C2 -2.438 -0.395 0.163
C3 -1.290 -0.949 0.874
C4 -0.036 -0.083 0.768
O5 0.789 -0.087 1.639
C6 0.114 0.739 -0.498
O7 1.381 1.363 -0.574
N8 2.429 0.427 -0.774
O9 2.109 -0.718 -0.972
O10 3.830 1.083 -0.722
H11 -1.046 -1.926 0.452
H12 -1.521 -1.087 1.927
H13 -0.592 1.570 -0.480
H14 -0.094 0.130 -1.377

Displacements:
N1 0.000 0.000 0.000
C2 0.000 0.000 0.000
C3 0.000 0.000 0.000
C4 0.000 0.000 0.000
O5 0.000 0.000 0.000
C6 0.000 0.000 0.000
O7 0.000 0.000 0.000
N8 0.000 0.000 0.000
O9 0.000 0.000 0.000
O10 0.322 0.152 0.012
H11 0.000 0.000 0.000
H12 0.000 0.000 0.000
H13 0.000 0.000 0.000
H14 0.000 0.000 0.000

Forces:
N1 6.1 -3.0 3.2
C2 -7.2 3.6 -4.9
C3 0.5 1.3 1.7
C4 -3.4 -6.0 10.3
O5 0.4 0.5 -3.8
C6 -6.8 -14.9 -0.9
O7 135.9 -12.2 -9.5
N8 353.6 135.1 6.5
O9 118.2 175.0 28.9
O10 -604.2 -280.8 -24.7
H11 0.0 -0.8 -0.6
H12 1.1 0.1 -0.9
H13 5.9 2.1 -1.6
H14 -0.4 -0.2 -3.5

Work:
N1 0.0
C2 0.0
C3 0.0
C4 0.0
O5 0.0
C6 0.0
O7 0.0
N8 0.0
O9 0.0
O10 118.8
H11 0.0
H12 0.0
H13 0.0
H14 0.0

Sum of the work: 118.8 kJ/mol. Energy above the relaxed shape: 190.8 kJ/mol